Electron affinities of radicals (computed, isolated molecules, 298.15 K, ±0.5 kcal/mol)

| radical | anion | electron affinity (kcal/mol) |
| --- | --- | --- |
| CC(C)(C)C1CN([NH])CCO1 | CC(C)(C)C1CN([NH-])CCO1 | 7.7 |
| CC(C)(C)C1C[N]CCO1 | CC(C)(C)C1C[N-]CCO1 | 21.6 |
| [CH2]S(=O)(=O)N1CCOC(C(C)(C)C)C1 | [CH2-]S(=O)(=O)N1CCOC(C(C)(C)C)C1 | 51.7 |